# Calculated geometry of N#CC[SiH2]Cc1ccncc1, C8H10N2Si (isolated molecules, Å, at the energy minimum)

21
N#CC[SiH2]Cc1ccncc1
C -1.44 -0.62 -0.14
H 1.19 -0.86 -2.23
Si 1.89 0.36 0.97
C -0.21 1.17 2.56
N -2.08 -0.11 -2.41
H -3.40 -0.08 -0.83
H -1.75 -0.72 0.89
H 0.49 -1.60 1.39
C -0.12 -0.85 -0.52
H 1.19 2.57 1.88
C 0.66 1.69 1.52
N -0.88 0.69 3.37
H 2.83 0.08 2.07
C -0.82 -0.34 -2.76
H 0.05 1.99 0.66
C 0.93 -1.18 0.49
C -2.37 -0.26 -1.11
H -0.59 -0.22 -3.82
C 0.19 -0.70 -1.87
H 1.63 -1.92 0.09
H 2.62 0.89 -0.20

Rotational constants (GHz): 1.584, 0.674, 0.546